Computed forces (±0.009 eV/Å), one bond to hydrogen stretched or pressed. Atoms in the order of the SMILES, hydrogens last

molecule                    bond    relaxed length (Å)  length (Å)  force on H, away from its neighbour (eV/Å)  energy above the relaxed shape (eV)
C[S@](=O)/C=C/c1cccc(Br)c1  C1–H13  1.089               1.307       -4.004                                      0.535
CC#CC/N=C(/CCC)OC           C9–H23  1.091               1.308       -3.892                                      0.520